Enthalpies of isomers, calculated (isolated molecules, 298.15 K):

C13H14FN (±1 kJ/mol):

isomer,relative enthalpy (kJ/mol)
N#C[C@H]1CC[C@@H](c2ccc(F)cc2)CC1,0
N#C[C@H]1CC[C@H](c2ccc(F)cc2)CC1,2

C12H9NO2 (±3 kJ/mol):

isomer,relative enthalpy (kJ/mol)
O=C(O)c1ccncc1-c1ccccc1,0
C=C/C=C(/C(=O)O)c1ccc(C#N)cc1,94
C#C[C@@H]1C(=O)NC(=O)[C@H]1c1ccccc1,123
C#Cc1cccc2cc(C(=O)OC)[nH]c12,144
N#Cc1ccc(CC(=O)/C=C/C=O)cc1,147
C#Cc1ccc2c(C(=O)OC)c[nH]c2c1,150
C#CCC(=O)[C@@H](O)c1ccc(C#N)cc1,245
O=[N+]([O-])c1cccc(-c2ccccc2)c1,276

C15H14N2O4S (±4 kJ/mol):

isomer,relative enthalpy (kJ/mol)
CC(=O)Nc1cc(OC(=O)c2ccccc2NC(C)=O)cs1,0
O=S(=O)(Nc1cccc(C#Cc2cnoc2)c1)[C@@H]1CCCO1,443
CC(=O)[C@@H]1[C@@H]2SC[C@@H]2O[C@H]1C#Cc1ccc(N)cc1[N+](=O)[O-],586

C10H11NO2S (±1 kJ/mol):

isomer,relative enthalpy (kJ/mol)
Cc1ccc(/C=N/OC(=O)CS)cc1,0
Cc1ccc(/C=N\OC(=O)CS)cc1,8

C7H9F3O2S2 (±1 kJ/mol):

isomer,relative enthalpy (kJ/mol)
FC(F)(F)O[C@@H]1CO[C@@H]2CSCS[C@H]21,0
FC(F)(F)O[C@@H]1CO[C@H]2CSCS[C@@H]21,2
FC(F)(F)O[C@@H]1CO[C@H]2CSCS[C@H]21,5
FC(F)(F)O[C@@H]1CO[C@@H]2CSCS[C@@H]21,13

C17H22N4O3 (±1.4 kJ/mol):

isomer,relative enthalpy (kJ/mol)
CC(=O)N[C@@H]1C[C@]2(N)CC[C@]12COc1cc(C#N)cc(CCO)n1,0
CC(=O)N[C@@H]1C[C@@]2(N)CC[C@@]12COc1cc(C#N)cc(CCO)n1,10
CC(=O)N[C@@H]1C[C@@]2(N)CC[C@]12COc1cc(C#N)cc(CCO)n1,218
CC(=O)N[C@@H]1C[C@]2(N)CC[C@@]12COc1cc(C#N)cc(CCO)n1,227

C6H9N3S (±1.9 kJ/mol):

isomer,relative enthalpy (kJ/mol)
CN(C)c1nccc(S)n1,0
CN(C)c1ccnc(S)n1,7
CN(C)c1ncc(S)cn1,19
CSc1cnc(CN)cn1,33
CN(C)c1cnc(S)cn1,53
CS[C@@](N)(C#N)CCC#N,56
C=C(C)NC(=S)NCC#N,62
N#CNC(=S)NC1CCC1,99

C20H24N2O (±1.4 kJ/mol):

isomer,relative enthalpy (kJ/mol)
O=C(Nc1ccnc2ccccc12)[C@@H]1CC[C@H]2CCC[C@H]2CC1,0
O=C(Nc1ccnc2ccccc12)C1CC[C@@H]2CCC[C@H]2CC1,5
O=C(Nc1ccnc2ccccc12)[C@H]1CC[C@H]2CCC[C@H]2CC1,8